**Heats of reaction (computed, isolated molecules, 298.15 K, ±0.3 to 0.9 kcal/mol)**

reaction	type	ΔH (kcal/mol)	Gibbs energy of reaction (kcal/mol)
CC(=O)Nc1cc(CN)n[nH]1 + ClCl → NCc1cc(NC(=O)CCl)[nH]n1 + Cl	chlorination of a saturated carbon	-26.3	-25.3
COC(=O)C(N)C(=O)OCN + C → CC(N)C(=O)OCN + COC=O	exchange of groups with methane	5.9	3.8
COC(=O)C(N)C(=O)OCN + ClCl → NCOC(=O)C(N)C(=O)OCCl + Cl	chlorination of a saturated carbon	-24.6	-24.8
NC(C(=O)NCC(=O)O)[N+](=O)[O-] + O → NC(C(=O)O)[N+](=O)[O-] + NCC(=O)O	hydrolysis of the C(=O)-N bond	8.2	6.1
NC(C(=O)NCC(=O)O)[N+](=O)[O-] → CNC(=O)C(N)[N+](=O)[O-] + O=C=O	loss of carbon dioxide	-6.3	-17.5
Nc1ccc(CN=Cc2ccncc2)cc1 + ClCl → Nc1ccc(C(Cl)N=Cc2ccncc2)cc1 + Cl	chlorination of a saturated carbon	-30.4	-29.8
Nc1ccc(CN=Cc2ccncc2)cc1 + C → C=NCc1ccc(N)cc1 + Cc1ccncc1	exchange of groups with methane	9.4	5.9
O=[N+]([O-])c1ccc(C=CO)cc1 + C → C=CO + Cc1ccc([N+](=O)[O-])cc1	exchange of groups with methane	5.6	2.9
O=[N+]([O-])c1ccc(C=CO)cc1 + O → O=[N+]([O-])c1ccc(C(O)CO)cc1	addition of water to the C=C bond	-5.3	5.8
CS(=O)(=O)CCCCCC(N)=O + O → CS(=O)(=O)CCCCCC(=O)O + N	hydrolysis of the C(=O)-N bond	2.7	2.4
CS(=O)(=O)CCCCCC(N)=O + ClCl → NC(=O)CCCCCS(=O)(=O)CCl + Cl	chlorination of a saturated carbon	-22.9	-22.7
C#CS + [H][H] → C=CS	hydrogenation of the C#C bond to C=C	-43.4	-34.6
ClC1CCNC1 + ClCl → ClC1CCNC1Cl + Cl	chlorination of a saturated carbon	-36.0	-35.7
ClC1CCNC1 → C1=CCNC1 + Cl	loss of hydrogen chloride	14.6	4.0